## Conformers (computed, gas phase, atoms numbered as in the SMILES, hydrogens last, ±0.1 kcal/mol)

### CC#C/C=C(/O)CC1CC1

conformer	shape	relative energy (kcal/mol)
1	C4-C5-O6-H15 -1°; C4-C5-C7-C8 107°; C5-C7-C8-C9 -80°	0.00
2	C4-C5-O6-H15 2°; C4-C5-C7-C8 -107°; C5-C7-C8-C9 150°	0.01
3	C4-C5-O6-H15 167°; C4-C5-C7-C8 -133°; C5-C7-C8-C9 -87°	0.25
4	C4-C5-O6-H15 -2°; C4-C5-C7-C8 100°; C5-C7-C8-C9 154°	0.64
5	C4-C5-O6-H15 0°; C4-C5-C7-C8 -94°; C5-C7-C8-C9 42°	1.14

### FCOCC1CC1

conformer	shape	relative energy (kcal/mol)
1	F1-C2-O3-C4 69°; C2-O3-C4-C5 171°; O3-C4-C5-C6 80°	0.00
2	F1-C2-O3-C4 65°; C2-O3-C4-C5 61°; O3-C4-C5-C6 -162°	0.21
3	F1-C2-O3-C4 -71°; C2-O3-C4-C5 -173°; O3-C4-C5-C6 -35°	0.74
4	F1-C2-O3-C4 -74°; C2-O3-C4-C5 -110°; O3-C4-C5-C6 -37°	1.73
5	F1-C2-O3-C4 -177°; C2-O3-C4-C5 178°; O3-C4-C5-C6 83°	4.30

### C#Cc1cccc(/C=C\C)c1

conformer	shape	relative energy (kcal/mol)
1	C6-C7-C8-C9 -142°	0.00
2	C6-C7-C8-C9 -40°	0.10

### CO[C@H](Cl)C[S@](C)=O

conformer	shape	relative energy (kcal/mol)
1	C1-O2-C3-Cl4 -74°; O2-C3-C5-S6 -75°; C3-C5-S6-C7 81°	0.00
2	C1-O2-C3-Cl4 -70°; O2-C3-C5-S6 -172°; C3-C5-S6-C7 171°	0.55
3	C1-O2-C3-Cl4 -67°; O2-C3-C5-S6 -51°; C3-C5-S6-C7 -56°	2.12
4	C1-O2-C3-Cl4 -67°; O2-C3-C5-S6 60°; C3-C5-S6-C7 -87°	2.29